# Enthalpies of homolysis of CNC(N)=C(OC(=O)c1ncsn1)C(F)F, computed (isolated molecules, 298.15 K, ±3 kJ/mol)

bond  radicals formed                                         enthalpy of homolysis (kJ/mol)
C-H   CNC(N)=C(OC(=O)c1n[c]sn1)C(F)F + hydrogen atom, [H]     473
C-F   CNC(N)=C([CH]F)OC(=O)c1ncsn1 + fluorine atom, [F]       446
C-C   CNC(N)=[C]OC(=O)c1ncsn1 + F[CH]F                        437
C-C   CNC(N)=C(O[C]=O)C(F)F + [c]1ncsn1                       434
C-N   CN[C]=C(OC(=O)c1ncsn1)C(F)F + amino radical, [NH2]      414
C-O   CNC(N)=[C]C(F)F + [O]C(=O)c1ncsn1                       410
C-H   CNC(N)=C(OC(=O)c1ncsn1)[C](F)F + hydrogen atom, [H]     398
C-N   C[NH] + N[C]=C(OC(=O)c1ncsn1)C(F)F                      397
C-H   [CH2]NC(N)=C(OC(=O)c1ncsn1)C(F)F + hydrogen atom, [H]   384
N-H   CNC([NH])=C(OC(=O)c1ncsn1)C(F)F + hydrogen atom, [H]    358
N-H   C[N]C(N)=C(OC(=O)c1ncsn1)C(F)F + hydrogen atom, [H]     347
C-N   methyl radical, [CH3] + [NH]C(N)=C(OC(=O)c1ncsn1)C(F)F  282
C-O   CNC(N)=C([O])C(F)F + O=[C]c1ncsn1                       235